Calculated reaction enthalpies from bond strengths (isolated molecules, 298.15 K, bond dissociation enthalpies in kcal/mol, machine-learned potential, ±0.4 kcal/mol):

Fc1nc(Br)co1 + [H][H] -> F + Brc1cocn1
Broken: F-C in Fc1nc(Br)co1 131.3, H-H in [H][H] 104.1
Formed: F-H in F 136.3, C-H in Brc1cocn1 119.6
ΔH = 235.4 - 255.9 = -20.5 kcal/mol